**Proton affinities of N#CC(CN)NC(=O)c1ccccc1, computed (isolated molecules, 298.15 K, ±0.03 eV)**

| ion formed | atom | proton affinity (eV) |
| --- | --- | --- |
| N#CC(C[NH3+])NC(=O)c1ccccc1 | N | 9.696 |